**Calculated reaction energies (gas phase, 298.15 K, ±0.04 eV)**

reaction,reaction enthalpy (eV)
C=Cc1nc2ccc(NC(C)=O)cc2[nH]1 + O (water) -> CC(=O)Nc1ccc2nc(CCO)[nH]c2c1,-0.436
C=Cc1nc2ccc(NC(C)=O)cc2[nH]1 + Cl (hydrogen chloride) -> CC(=O)Nc1ccc2nc(CCCl)[nH]c2c1,-0.578